Electron affinities of radicals (calculated, isolated molecules, 298.15 K, from a machine-learned potential, ±2 kJ/mol)

| radical | anion | electron affinity (kJ/mol) |
| --- | --- | --- |
| [NH]c1ccc(C(NOC(F)(F)F)C(=O)O)cc1 | [NH-]c1ccc(C(NOC(F)(F)F)C(=O)O)cc1 | 215.9 |
| Nc1ccc(C(NOC(F)(F)F)C([O])=O)cc1 | Nc1ccc(C(NOC(F)(F)F)C(=O)[O-])cc1 | 394.4 |
| [O]C(=O)C1CCN(C(=O)O)C(=O)C1 | O=C([O-])C1CCN(C(=O)O)C(=O)C1 | 405.7 |
| O=C(O)[C]1CCN(C(=O)O)C(=O)C1 | O=C(O)[C-]1CCN(C(=O)O)C(=O)C1 | 225.9 |
| [O]C(=O)N1CCC(C(=O)O)CC1=O | O=C(O)C1CCN(C(=O)[O-])C(=O)C1 | 355.9 |
| O=C(O)C1[CH]C(=O)N(C(=O)O)CC1 | O=C(O)C1[CH-]C(=O)N(C(=O)O)CC1 | 279.5 |
| [CH2]S(=O)(=O)c1cc(F)ccc1C#N | [CH2-]S(=O)(=O)c1cc(F)ccc1C#N | 279.0 |